# Computed enthalpies of homolysis (gas phase, 298.15 K, ±0.02 eV)

## CSCNC(=O)c1cccc(F)c1

bond: radicals formed, enthalpy of homolysis (eV)
C-S: C[S] + [CH2]NC(=O)c1cccc(F)c1, 2.912
C-S: [CH3] + O=C(NC[S])c1cccc(F)c1, 3.261
C-N: [CH2]SC + [NH]C(=O)c1cccc(F)c1, 3.812
C-H: CS[CH]NC(=O)c1cccc(F)c1 + [H], 3.971
C-H: [CH2]SCNC(=O)c1cccc(F)c1 + [H], 4.103
C-N: CSC[NH] + O=[C]c1cccc(F)c1, 4.198
C-C: CSCN[C]=O + Fc1c[c]ccc1, 4.381
N-H: CSC[N]C(=O)c1cccc(F)c1 + [H], 4.574
C-H: CSCNC(=O)c1[c]ccc(F)c1 + [H], 4.845
C-H: CSCNC(=O)c1c[c]cc(F)c1 + [H], 4.908
C-H: CSCNC(=O)c1[c]c(F)ccc1 + [H], 4.922
C-H: CSCNC(=O)c1cc[c]c(F)c1 + [H], 5.006
C-F: CSCNC(=O)c1c[c]ccc1 + [F], 5.471

## CCCNC(=O)NCCC

C-C: [CH2]C + [CH2]NC(=O)NCCC, 3.591
C-N: [CH2]CC + CCCNC([NH])=O, 3.919
C-C: [CH3] + [CH2]CNC(=O)NCCC, 3.926
C-N: CCC[NH] + CCCN[C]=O, 4.058
C-H: CC[CH]NC(=O)NCCC + [H], 4.081
C-H: C[CH]CNC(=O)NCCC + [H], 4.313
N-H: CCC[N]C(=O)NCCC + [H], 4.387
C-H: [CH2]CCNC(=O)NCCC + [H], 4.412